## Reaction enthalpies from bond strengths (calculated, isolated molecules, 298.15 K, bond dissociation enthalpies in kcal/mol, from a machine-learned potential, ±0.6 kcal/mol)

CC(=O)CN(C)C(=O)CC(=O)O + C -> CCC(=O)O + CC(=O)CN(C)C=O: ΔH 6.4 kcal/mol
  broken: C-C in CC(=O)CN(C)C(=O)CC(=O)O 83.6, C-H in C 104.7
  formed: C-C in CCC(=O)O 86.7, C-H in CC(=O)CN(C)C=O 95.2